Computed electron affinities of radicals (isolated molecules, 298.15 K, ±0.5 kcal/mol)

radical	anion	electron affinity (kcal/mol)
[CH2]C(=O)c1ccc(N)cc1	[CH2-]C(=O)c1ccc(N)cc1	44.0
CC(CF)OC(=O)[CH]c1cccs1	CC(CF)OC(=O)[CH-]c1cccs1	48.4
CC(=O)c1ccc([NH])cc1	CC(=O)c1ccc([NH-])cc1	54.0
COC(=O)CC(=O)C=CCC[O]	COC(=O)CC(=O)C=CCC[O-]	57.4
N#Cc1ccc(C(=O)C(=O)[CH]O)cc1	N#Cc1ccc(C(=O)C(=O)[CH-]O)cc1	59.5
COC(=O)[CH]C(=O)C=CCCO	COC(=O)[CH-]C(=O)C=CCCO	75.3
N#Cc1ccc(C(=O)C(=O)C[O])cc1	N#Cc1ccc(C(=O)C(=O)C[O-])cc1	75.3
[O]C(=O)c1ccoc1	O=C([O-])c1ccoc1	83.3